Isomers (calculated, isolated molecules, 298.15 K):

C11H20ClNOS (±0.011 eV)

isomer: ΔH relative to the lowest isomer listed (eV)
- OCC[C@@]1(Cl)CC[C@@H]2C[C@@H](NCS)[C@H]2C1: 0.303
- OCC[C@@]1(Cl)CC[C@@H]2C[C@H](NCS)[C@H]2C1: 0.258
- OCC[C@@]1(Cl)CC[C@@H]2C[C@H](NCS)[C@@H]2C1: 0.042
- OCC[C@@]1(Cl)CC[C@H]2C[C@@H](NCS)[C@H]2C1: 0.000

C5H9NOS (±0.008 eV)

- C=C(C)/C(CS)=N\O: 0.188
- C=C(C)/C(CS)=N/O: 0.000

C15H11N (±0.011 eV)

- N#Cc1cccc(/C=C\c2ccccc2)c1: 0.123
- N#Cc1cccc(/C=C/c2ccccc2)c1: 0.000

C9H8F3NO2 (±0.03 eV)

- O=N[C@@H](CC(F)(F)F)Oc1ccccc1: 3.251
- NCC(=O)c1ccccc1OC(F)(F)F: 1.013
- NC(=O)c1cccc(OCC(F)(F)F)c1: 0.442
- Cc1ccc(C(N)=O)cc1OC(F)(F)F: 0.000

C10H11FO2 (±0.02 eV)

- CCOC(=O)Cc1ccc(F)cc1: 0.059
- CC(=O)OCCc1ccc(F)cc1: 0.006
- Cc1ccc(CC(=O)OCF)cc1: 0.000

C8H15NO4 (±0.01 eV)

- CC(C)[C@@H]1CO[C@@H]([N+](=O)[O-])CCO1: 0.073
- CC(C)[C@@H]1CO[C@H]([N+](=O)[O-])CCO1: 0.000